Bonds broken and formed, calculated (isolated molecules, 298.15 K, bond dissociation enthalpies in kJ/mol, ±2 kJ/mol):

C#CCN=CC=C + [H][H] -> C=CC=NC + C#C; broken C-C in C#CCN=CC=C 439.6, H-H in [H][H] 435.4; formed C-H in C=CC=NC 349.1, C-H in C#C 557.2; ΔH 875.0 - 906.3 = -31.3 kJ/mol

C=Cc1cccc(C(=O)NC)c1 + Cl -> C=Cc1cc(Cl)cc(C(=O)NC)c1 + [H][H]; broken C-H in C=Cc1cccc(C(=O)NC)c1 471.9, Cl-H in Cl 431.1; formed C-Cl in C=Cc1cc(Cl)cc(C(=O)NC)c1 404.8, H-H in [H][H] 435.4; ΔH 903.0 - 840.2 = 62.8 kJ/mol